# Calculated geometry (gas phase, Å, at the energy minimum)

## CC(C)C(F)(F)c1cnn[nH]1, C6H9F2N3

Rotational constants (GHz): 1.696, 0.864, 0.835

20
C6H9F2N3
H 0.2976 -1.8219 -0.6884
C -0.3599 -1.0175 1.9193
H -0.8379 -1.9462 1.6698
H 1.6626 0.4239 -2.2668
F -2.2603 0.2189 -0.1013
N 0.8237 0.3514 3.1142
N 0.3770 0.9889 2.0259
C -0.2432 0.1818 -1.3049
C 1.1905 0.6953 -1.3243
C -0.3713 0.1786 1.2488
C -0.2919 -1.3321 -1.4633
F -0.9977 2.0019 -0.0229
N 0.3791 -0.8710 3.0526
H 0.5758 1.9653 1.8928
H 1.7737 0.2454 -0.5199
H 0.1326 -1.6088 -2.4264
H -0.8076 0.6468 -2.1165
C -0.9647 0.6302 -0.0448
H -1.3114 -1.7091 -1.4193
H 1.2334 1.7781 -1.2245

## CC(C)C(F)(F)c1n[nH]c(/C(C#N)=N\O)n1, C8H9F2N5O

Rotational constants (GHz): 1.084, 0.298, 0.268

25
C8H9F2N5O
C -1.1959 -0.2483 -4.4481
H -0.4391 -0.7974 1.7940
H 2.5831 -0.4224 1.5224
N -0.9105 0.1045 -0.7657
C -1.5603 -0.4652 -3.0785
H 1.5403 -1.2606 0.3686
C 0.0880 0.8854 -0.2724
N -0.7915 0.0117 -5.5014
F -0.8063 1.7317 1.6853
N 0.8568 1.4382 -1.1889
C 1.6672 -1.0029 1.4197
N -2.5828 -1.2297 -2.8515
F 1.3483 1.8940 1.3936
C -0.7395 0.1954 -2.0764
C 0.4756 -0.2265 1.9675
N 0.3127 0.9884 -2.3362
H -0.2186 0.6137 3.8476
H -2.3233 -0.9483 -0.9697
O -2.9314 -1.4395 -1.5716
C 0.2884 1.0732 1.2056
H 0.6911 -0.8909 3.9977
H 0.6968 1.2553 -3.2283
H 1.7876 -1.9290 1.9782
H 1.5369 0.6171 3.6511
C 0.6265 0.0519 3.4576

## CC(C)C(F)(F)c1nccc(C(=O)OC2CCC2)n1, C13H16F2N2O2

Rotational constants (GHz): 0.620, 0.204, 0.171

35
C13H16F2N2O2
H -4.3228 1.5403 1.0145
H -0.4952 4.4830 -0.9784
H 2.6175 4.1236 -0.6808
C 0.2910 -4.3672 0.2815
F 0.8063 2.2558 2.1015
H 0.3348 -3.9927 1.3036
H 1.5820 4.9703 0.4686
H 0.5927 3.7287 -2.1452
C -3.3000 1.2292 0.8502
N -2.3582 2.1499 1.0740
O 0.0430 -1.8988 -0.2863
H 1.6019 -5.5602 -1.0131
C -2.9977 -0.0550 0.4279
C 0.8562 3.0241 -0.1288
O -2.0987 -2.5530 -0.4981
H -3.7507 -0.8040 0.2406
H 2.4065 -2.8066 0.0863
C -1.2696 -1.7197 -0.2222
C 1.6829 -4.8528 -0.1907
N -0.6947 0.5559 0.4638
H 1.2717 2.0540 -0.4061
H -0.5690 -5.0183 0.1614
H 2.5996 3.6339 1.0149
F -0.5021 3.9147 1.5818
C 1.9586 -3.4156 -0.6968
C -1.1063 1.7551 0.8732
H 2.5011 -3.2778 -1.6279
C 0.0148 2.7575 1.1072
H -0.0140 -3.4270 -1.6689
H -0.7982 2.8358 -1.5385
C 1.9836 3.9956 0.1951
C -0.0183 3.5456 -1.2632
C -1.6512 -0.3427 0.2456
H 2.3552 -5.2541 0.5613
C 0.4471 -3.2076 -0.7078

## CC(C)C(F)(F)c1ncnnc1NCF, C8H11F3N4

Rotational constants (GHz): 0.901, 0.446, 0.349

26
C8H11F3N4
H 2.9394 1.8771 1.0488
N -0.5753 -0.4255 -2.3669
F 1.1592 1.4832 -0.6169
H -0.4813 -0.8879 -4.3563
C 0.7681 0.4221 0.1534
H -2.1247 -0.5370 -3.7166
C -2.8227 0.5599 0.7683
C -0.7327 0.2872 -0.0303
C 1.2641 0.5880 1.5739
C 2.7469 0.9449 1.5733
H 1.5904 -1.5083 1.9963
F -1.3864 -2.3611 -3.3532
N -3.4107 0.1760 -0.3495
N -2.6439 -0.1757 -1.3787
H 3.3341 0.1561 1.1047
C -1.1644 -0.9987 -3.5196
H -0.0430 -0.9533 2.3917
H 3.0890 1.0525 2.6010
H 1.3139 -0.5065 3.4194
C -1.3201 -0.1220 -1.2570
H 0.4016 -0.6012 -2.2146
F 1.3757 -0.6743 -0.4173
H -3.4730 0.8378 1.5834
H 0.6867 1.4097 1.9970
N -1.4991 0.6330 0.9770
C 1.0081 -0.6759 2.3888